**Enthalpies of isomers (computed, gas phase, 298.15 K)**

**C10H14O3 (±0.6 kcal/mol)**

isomer,ΔH relative to the lowest isomer listed (kcal/mol)
CC(=O)O[C@@H]1CC[C@@H](C2CC2)C1=O,0.0
C=C/C=C(\C(=O)C(=O)O)C(C)(C)C,2.9
COC(=O)[C@H]1C=C[C@@H](CCO)C=C1,5.1
C=C(C)CC(=O)OC(=O)CC1CC1,7.3
CC#C[C@@H](CCC(C)=O)OC(C)=O,14.0
C=C[C@@H](OC/C=C/C(=O)O)C(=C)C,22.3

**C6H12FOPS (±0.2 kcal/mol)**

isomer,ΔH relative to the lowest isomer listed (kcal/mol)
CP(C)[C@@H]1SCOC[C@H]1F,0.0
CP(C)[C@@H]1SCOC[C@@H]1F,0.2